Calculated acidities (isolated molecules, 298.15 K, ±0.4 kcal/mol)

O=CCCCCCl

| ion formed | atom | deprotonation enthalpy (kcal/mol) |
| --- | --- | --- |
| O=C[CH-]CCCCl | C | 355.9 |

O=CCCCS

| ion formed | atom | deprotonation enthalpy (kcal/mol) |
| --- | --- | --- |
| O=CCCC[S-] | S | 347.1 |
| O=C[CH-]CCS | C | 358.3 |

O=CCCC[SiH3]

| ion formed | atom | deprotonation enthalpy (kcal/mol) |
| --- | --- | --- |
| O=C[CH-]CC[SiH3] | C | 359.4 |

C#CC(CCS)CSC

| ion formed | atom | deprotonation enthalpy (kcal/mol) |
| --- | --- | --- |
| C#CC(CC[S-])CSC | S | 344.5 |
| [C-]#CC(CCS)CSC | C | 367.6 |

C#CC(CO)CCCl

| ion formed | atom | deprotonation enthalpy (kcal/mol) |
| --- | --- | --- |
| C#CC(C[O-])CCCl | O | 364.1 |
| [C-]#CC(CO)CCCl | C | 365.9 |

C#CCCC(Cl)CO

| ion formed | atom | deprotonation enthalpy (kcal/mol) |
| --- | --- | --- |
| C#CCCC(Cl)C[O-] | O | 363.0 |
| [C-]#CCCC(Cl)CO | C | 372.6 |